**Conformers of C#C/C=C\N[C@@H](C=C)N(C)C (computed, gas phase, atoms numbered as in the SMILES, hydrogens last, ±0.4 kJ/mol)**

{"conformer": "1", "shape": "C3-C4-N5-C6 163°; C4-N5-C6-C7 148°; N5-C6-C7-C8 -14°; N5-C6-N9-C10 65°", "relative_energy_kj_per_mol": 0.00}
{"conformer": "2", "shape": "C3-C4-N5-C6 -156°; C4-N5-C6-C7 175°; N5-C6-C7-C8 -131°; N5-C6-N9-C10 -68°", "relative_energy_kj_per_mol": 4.10}
{"conformer": "3", "shape": "C3-C4-N5-C6 157°; C4-N5-C6-C7 156°; N5-C6-C7-C8 147°; N5-C6-N9-C10 -50°", "relative_energy_kj_per_mol": 4.33}
{"conformer": "4", "shape": "C3-C4-N5-C6 -154°; C4-N5-C6-C7 75°; N5-C6-C7-C8 -110°; N5-C6-N9-C10 63°", "relative_energy_kj_per_mol": 5.20}
{"conformer": "5", "shape": "C3-C4-N5-C6 -161°; C4-N5-C6-C7 103°; N5-C6-C7-C8 146°; N5-C6-N9-C10 -53°", "relative_energy_kj_per_mol": 8.25}